Calculated isomers (isolated molecules, 298.15 K)

C11H7F3N4O4 (±0.9 kcal/mol)

isomer	relative enthalpy (kcal/mol)
NC(=O)c1ccc([N+](=O)[O-])cc1[C@H](c1ncno1)C(F)(F)F	0.0
CC(=O)Nc1cc2cnncc2c(OC(F)(F)F)c1[N+](=O)[O-]	7.2
N#Cc1[nH]c(C(F)(F)F)cc1CO[C@H](c1cocn1)[N+](=O)[O-]	21.4

C14H16BF3N2O3S (±0.3 kcal/mol)

isomer	relative enthalpy (kcal/mol)
OB(O)[C@H]1CCC[C@@]1(NCc1nccc2cscc12)OC(F)(F)F	0.0
OB(O)[C@H]1CCC[C@]1(NCc1nccc2cscc12)OC(F)(F)F	2.8

C6H8BNO3 (±0.5 kcal/mol)

isomer	relative enthalpy (kcal/mol)
COc1ccc(B(O)O)cn1	0.0
COc1ccc(B(O)O)nc1	4.4
C#CC/C=N/C(=O)CB(O)O	40.0